Tautomeric equilibria (computed, gas phase, 298.15 K, ±0.4 kcal/mol):

tautomer A	tautomer B	ΔH (A to B) (kcal/mol)	ΔG (A to B) (kcal/mol)	B at equilibrium (%)
NCCC(=O)OCCO	NCC=C(O)OCCO	22.2	22.7	<1